**Car of single atoms of H, Na and O, Na8H8O9, calculated**

Start (Å):
O -5.44 -0.02 -0.10
Na -2.29 -0.04 0.01
O -0.65 0.04 0.07
H 0.89 -0.01 0.04
Na 2.47 -0.10 0.14
O 4.07 0.06 0.08
H 5.40 0.30 -0.05
Na 5.32 1.83 -0.13
O 3.97 2.18 0.04
H 2.61 2.32 0.10
Na 1.98 3.85 0.03
O 0.61 4.29 0.01
H -0.93 4.32 0.09
Na -2.28 3.91 -0.04
O -2.99 2.55 -0.02
H -4.41 2.13 -0.02
Na -5.43 1.55 0.06
O -1.71 -1.54 -0.12
H -4.82 -1.65 -0.14
Na -4.02 -2.92 -0.04
O -2.59 -2.95 -0.04
H 4.75 -1.51 -0.02
Na 1.73 -1.61 0.07
O 2.42 -2.89 -0.01
H 4.00 -2.81 0.06

Relaxed: Na8H8O9
Energy released: 1588 kcal/mol, ±2%

Relaxed positions (Å):
O -5.11 -1.66 0.00
Na -1.39 0.74 -1.23
O 0.90 0.87 -0.80
H 1.34 0.86 -1.65
Na 2.36 0.29 0.79
O 4.31 -0.72 0.06
H 4.77 -1.19 -0.63
Na 5.07 1.25 0.54
O 3.29 2.25 1.19
H 3.31 2.83 1.95
Na 1.40 2.96 0.09
O -0.11 4.42 0.57
H 0.14 5.28 0.90
Na -2.09 3.73 0.35
O -3.10 2.05 -0.53
H -3.78 2.28 -1.17
Na -3.79 0.01 0.26
O -1.80 -1.12 0.01
H -6.04 -1.83 0.06
Na -3.33 -2.59 -0.72
O -1.68 -1.43 -1.52
H 3.17 -1.68 0.34
Na 0.27 -1.49 -0.57
O 2.23 -2.05 0.57
H 2.36 -2.78 1.17

Heated to 2200 K, 1.5 ps at each temperature: Na7H7O8 and NaHO

* * *

**Fish of single atoms of C, C15**

Start (Å):
C (4.52, -0.06, 0.02); C (3.19, 0.76, 0.06); C (1.69, 1.33, -0.03); C (0.20, 2.18, 0.03); C (-1.11, 1.46, 0.04); C (-2.26, 0.36, -0.06); C (-3.46, -0.67, 0.05); C (-4.61, -1.65, 0.01); C (-4.67, -0.04, 0.07); C (-4.64, 1.60, -0.18); C (-3.49, 0.62, 0.01); C (-1.02, -1.40, 0.00); C (0.32, -2.21, -0.03); C (1.64, -1.51, -0.03); C (3.18, -0.77, 0.01)

Relaxed: C15
Energy released: 548 kcal/mol, ±2%

* * *

**Star of single atoms of Si, Si21**

Start (Å):
Si (0.04, 7.29, 0.04); Si (-0.65, 5.30, -0.02); Si (-1.45, 3.23, 0.00); Si (-1.92, 1.37, -0.03); Si (-2.55, -0.75, -0.01); Si (-3.18, -2.75, 0.01); Si (-3.84, -4.67, 0.01); Si (-1.93, -4.13, -0.02); Si (-0.20, -2.91, -0.05); Si (1.50, -1.72, -0.01); Si (3.15, -0.42, -0.12); Si (4.84, 0.82, 0.12); Si (6.58, 1.98, -0.04); Si (3.12, 2.42, -0.03); Si (0.97, 2.28, 0.06); Si (-3.13, 2.30, 0.06); Si (-5.32, 2.32, -0.08); Si (-4.89, 0.74, 0.00); Si (1.90, -4.13, 0.04); Si (3.69, -5.40, 0.06); Si (3.31, -2.73, -0.08)

Relaxed: Si21
Energy released: 872 kcal/mol, ±2%

Relaxed positions (Å):
Si (2.03, 4.19, 1.78); Si (0.87, 4.39, -0.26); Si (-1.29, 3.33, 0.03); Si (-0.76, 0.03, -1.78); Si (-3.07, -0.41, -1.35); Si (-2.44, -2.75, -1.71); Si (-4.03, -3.15, -0.11); Si (-2.00, -4.19, 0.25); Si (-0.44, -3.99, -1.58); Si (0.38, -1.84, -0.95); Si (2.71, -1.24, -0.91); Si (1.87, 0.75, 0.04); Si (2.90, 2.83, 0.10); Si (2.08, 3.52, -2.08); Si (0.33, 2.09, -1.26); Si (0.27, 2.66, 1.63); Si (0.26, 0.32, 1.95); Si (-1.37, -0.43, 0.43); Si (-0.79, -2.48, 1.32); Si (0.62, -1.74, 3.15); Si (1.88, -1.43, 1.23)

* * *

**Stick-man of single atoms of C, C19**

Start (Å):
C (1.60, 0.02, 0.04); C (0.75, 1.28, -0.03); C (-0.78, 1.33, -0.07); C (-1.56, 0.01, 0.07); C (-0.76, -1.30, 0.06); C (0.73, -1.32, -0.02); C (-0.01, -3.16, -0.03); C (-0.08, -4.61, -0.01); C (-0.04, -6.19, -0.04); C (-3.75, -2.49, 0.02); C (-2.07, -2.74, -0.04); C (2.34, -1.88, -0.04); C (3.74, -1.00, -0.09); C (-2.62, -10.44, -0.08); C (-1.90, -9.26, -0.01); C (-1.03, -7.97, 0.13); C (1.15, -8.04, -0.04); C (1.89, -9.16, -0.05); C (2.58, -10.50, 0.08)

Relaxed: C19
Energy released: 2766 kJ/mol, ±2%

Relaxed positions (Å):
C 1.35 -0.38 0.02
C 0.81 0.89 0.03
C -0.53 0.81 0.04
C -1.28 -0.20 0.03
C -0.82 -1.53 0.01
C 0.58 -1.50 0.01
C -1.11 -4.07 -0.01
C -0.73 -5.22 -0.02
C -0.29 -6.54 -0.03
C -2.92 -3.04 -0.01
C -1.63 -2.74 -0.00
C 2.04 -1.66 -0.00
C 3.06 -2.49 -0.02
C -2.39 -9.79 -0.09
C -1.45 -8.92 -0.07
C -0.64 -7.86 -0.04
C 0.77 -7.40 -0.02
C 2.04 -7.80 -0.01
C 3.31 -7.99 0.02

* * *

**Stick-man of single atoms of O and P, P10O10**

Start (Å):
O (1.88, 0.01, 0.02); P (1.01, 1.67, -0.02); O (-1.00, 1.65, -0.04); P (-1.97, 0.01, -0.07); O (-0.92, -1.63, 0.01); P (0.93, -1.76, -0.05); O (-0.06, -3.90, 0.00); P (0.10, -5.83, -0.02); O (0.01, -7.78, 0.03); P (-4.51, -2.86, 0.01); O (-2.57, -3.29, -0.10); P (1.22, -3.11, 0.03); O (2.89, -2.08, 0.09); P (4.65, -0.96, 0.02); O (-3.28, -12.88, -0.01); P (-2.19, -11.58, 0.02); O (-1.32, -10.00, -0.05); P (1.40, -9.93, 0.02); O (2.34, -11.42, -0.06); P (3.23, -12.98, 0.03)

Relaxed: P10O10
Energy released: 4308 kJ/mol, ±2%

Relaxed positions (Å):
O (1.62, -2.76, -0.88); P (1.15, -1.19, -1.07); O (-0.17, -1.17, -0.07); P (-0.72, -2.37, 0.91); O (0.72, -3.07, 1.40); P (2.09, -3.24, 0.61); O (2.00, -6.09, 0.98); P (1.33, -6.55, -0.42); O (0.61, -7.91, 0.14); P (-1.27, -5.75, 0.65); O (-0.00, -5.58, -0.40); P (3.23, -4.92, 0.96); O (3.02, -1.99, 0.99); P (2.75, -0.47, 0.35); O (-4.16, -6.81, -2.00); P (-2.75, -6.46, -1.86); O (-2.54, -5.84, -0.36); P (-0.84, -8.02, 0.90); O (-1.79, -8.47, -0.38); P (-2.45, -9.99, -0.56)

Heated to 2200 K, 1.5 ps at each temperature: P5O5, P4O4 and PO

* * *

**Table of single atoms of H, Na and O, Na7H7O8**

Start (Å):
O (-3.76, -2.40, 0.07); H (-1.99, -2.57, -0.06); Na (-0.09, -2.48, -0.03); O (1.56, -2.41, 0.11); H (3.29, -2.41, -0.04); Na (3.65, -1.01, -0.04); O (3.65, 0.68, 0.08); H (3.63, 2.46, -0.02); Na (2.03, 2.43, 0.03); O (0.10, 2.40, -0.10); H (-1.48, 2.48, 0.12); Na (-3.40, 2.36, -0.13); O (-3.76, 1.03, -0.01); H (-3.62, -0.72, -0.07); Na (-3.69, -2.45, -1.81); O (-3.77, -2.37, -3.67); H (-3.66, 2.55, -1.83); Na (-3.77, 2.40, -3.71); O (3.77, -2.50, -1.88); H (3.61, -2.41, -3.69); Na (3.52, 2.53, -1.86); O (3.50, 2.44, -3.83)

Relaxed: Na7H7O8
Energy released: 945 kcal/mol, ±2%

Heated to 2200 K, 1.5 ps at each temperature: Na6H4O6, H2O (water) and NaHO